# Electron affinities of radicals (computed, gas phase, 298.15 K, ±2 kJ/mol)

| radical | anion | electron affinity (kJ/mol) |
| --- | --- | --- |
| CC(CC[NH])CC1CC1 | CC(CC[NH-])CC1CC1 | 81.4 |